Computed effects of one substituent (gas phase, 298.15 K, machine-learned potential, ±0.7 kcal/mol)

**Deprotonation enthalpy**

substituent: molecule; product; deprotonation enthalpy (kcal/mol)
nitro: O=C(NC[N+](=O)[O-])c1ccccc1; O=C(N[CH-][N+](=O)[O-])c1ccccc1; 341.8
formyl: O=CCNC(=O)c1ccccc1; O=C[CH-]NC(=O)c1ccccc1; 347.0
acetyl: CC(=O)CNC(=O)c1ccccc1; CC(=O)[CH-]NC(=O)c1ccccc1; 349.7
carboxy: O=C(O)CNC(=O)c1ccccc1; O=C(O)[CH-]NC(=O)c1ccccc1; 353.4
methoxycarbonyl: COC(=O)CNC(=O)c1ccccc1; COC(=O)[CH-]NC(=O)c1ccccc1; 356.5
cyano: N#CCNC(=O)c1ccccc1; N#C[CH-]NC(=O)c1ccccc1; 358.6
methylsulfonyl: CS(=O)(=O)CNC(=O)c1ccccc1; CS(=O)(=O)[CH-]NC(=O)c1ccccc1; 358.8
carbamoyl: NC(=O)CNC(=O)c1ccccc1; NC(=O)[CH-]NC(=O)c1ccccc1; 359.1

**Oxime formation with NO**

substituent: molecule; product; reaction enthalpy (kcal/mol)
cyano: CSCC(=O)c1cccc(C#N)c1; CSCC(=NO)c1cccc(C#N)c1 + O; -10.7
nitro: CSCC(=O)c1cccc([N+](=O)[O-])c1; CSCC(=NO)c1cccc([N+](=O)[O-])c1 + O; -10.6
acetoxy: CSCC(=O)c1cccc(OC(C)=O)c1; CSCC(=NO)c1cccc(OC(C)=O)c1 + O; -10.2
methylsulfonyl: CSCC(=O)c1cccc(S(C)(=O)=O)c1; CSCC(=NO)c1cccc(S(C)(=O)=O)c1 + O; -10.0
benzyl: CSCC(=O)c1cccc(Cc2ccccc2)c1; CSCC(=NO)c1cccc(Cc2ccccc2)c1 + O; -9.9
vinyl: C=Cc1cccc(C(=O)CSC)c1; C=Cc1cccc(C(CSC)=NO)c1 + O; -9.9
hydroxymethyl: CSCC(=O)c1cccc(CO)c1; CSCC(=NO)c1cccc(CO)c1 + O; -9.9
amino: CSCC(=O)c1cccc(N)c1; CSCC(=NO)c1cccc(N)c1 + O; -9.7